Calculated conformers of O=C(O)N(Cl)C(F)F (isolated molecules, atoms numbered as in the SMILES, hydrogens last, machine-learned potential, ±0.4 kJ/mol)

conformer: shape | ΔE (kJ/mol)
1: O1-C2-O3-H9 0°; O1-C2-N4-Cl5 -173°; C2-N4-C6-F7 -107° | 0.00
2: O1-C2-O3-H9 0°; O1-C2-N4-Cl5 10°; C2-N4-C6-F7 -95° | 4.31
3: O1-C2-O3-H9 -179°; O1-C2-N4-Cl5 166°; C2-N4-C6-F7 -150° | 11.37
4: O1-C2-O3-H9 0°; O1-C2-N4-Cl5 -13°; C2-N4-C6-F7 53° | 16.38
5: O1-C2-O3-H9 0°; O1-C2-N4-Cl5 -163°; C2-N4-C6-F7 63° | 17.97